# Reaction energies, calculated (gas phase, 298.15 K, machine-learned potential, ±0.6 kcal/mol)

{"reaction": "O=C1CCC([SiH3])N1 + ClCl (chlorine) = O=C1CCC([SiH3])(Cl)N1 + Cl (hydrogen chloride)", "type": "chlorination of a saturated carbon", "heat_of_reaction_kcal_per_mol": -34.0}
{"reaction": "O=C1CCCN1 + ClCl (chlorine) = O=C1CCC(Cl)N1 + Cl (hydrogen chloride)", "type": "chlorination of a saturated carbon", "heat_of_reaction_kcal_per_mol": -33.4}
{"reaction": "C=CN1CCCCC1=O + ClCl (chlorine) = C=CN1CCCC(Cl)C1=O + Cl (hydrogen chloride)", "type": "chlorination of a saturated carbon", "heat_of_reaction_kcal_per_mol": -27.0}